## Bonds broken and formed (calculated, isolated molecules, 298.15 K, bond dissociation enthalpies in kJ/mol, ±3 kJ/mol)

COC(=O)c1cccc(C(=O)CCN)c1 + Cl → COC(=O)c1cccc(C(=O)C(Cl)CN)c1 + [H][H]; broken C-H in COC(=O)c1cccc(C(=O)CCN)c1 390.2, Cl-H in Cl 431.1; formed C-Cl in COC(=O)c1cccc(C(=O)C(Cl)CN)c1 313.5, H-H in [H][H] 435.4; ΔH 821.3 - 748.9 = 72.4 kJ/mol